Reaction enthalpies from bond strengths (computed, isolated molecules, 298.15 K, bond dissociation enthalpies in kJ/mol, ±2 kJ/mol):

CC(C)(C)c1cc(Br)on1 + CCl (chloromethane) -> CC(C)(C)C (neopentane) + Clc1cc(Br)on1
Broken: C-C in CC(C)(C)c1cc(Br)on1 446, C-Cl in CCl (chloromethane) 350
Formed: C-C in CC(C)(C)C (neopentane) 366, C-Cl in Clc1cc(Br)on1 408
ΔH = 796 - 774 = 22 kJ/mol